Calculated geometry of CSc1cccnc1P(C)(C)=O, C8H12NOPS (gas phase, Å, at the energy minimum):

Rotational constants (GHz): 0.885, 0.744, 0.481

24
CSc1cccnc1P(C)(C)=O
H -1.431 3.703 0.795
S -1.776 1.641 -0.273
C 1.237 -1.025 -2.295
H -2.201 -0.603 1.573
N 1.118 -1.104 -0.969
O 0.387 0.808 2.192
P 0.181 -0.466 1.470
H -0.268 3.504 -0.531
H 2.408 -1.310 1.572
H 1.389 -1.893 2.904
C -1.386 -1.280 1.817
H -1.024 1.380 -3.005
H -1.418 -1.511 2.882
H 1.259 -2.625 1.279
C -0.747 3.010 0.310
H 1.956 -1.696 -2.747
C 1.429 -1.705 1.831
C 0.497 -0.148 -3.075
H -0.027 2.636 1.033
H -1.481 -2.201 1.242
C 0.239 -0.298 -0.356
C -0.556 0.623 -1.059
C -0.415 0.685 -2.443
H 0.629 -0.122 -4.147